Calculated conformers (gas phase, atoms numbered as in the SMILES, hydrogens last, ±0.004 eV)

**CCO[C@H]1C[C@@H](C(=O)N[C@@H]2C[C@@H](NO)C[C@@H]2C)C1**

conformer: shape | relative energy (eV)
1: C1-C2-O3-C4 -177°; C2-O3-C4-C5 74°; C5-C6-C7-O8 -37°; C6-C7-N9-C10 -178°; C7-N9-C10-C11 -76° | 0.000
2: C1-C2-O3-C4 -179°; C2-O3-C4-C5 75°; C5-C6-C7-O8 -139°; C6-C7-N9-C10 175°; C7-N9-C10-C11 -76° | 0.029
3: C1-C2-O3-C4 -180°; C2-O3-C4-C5 -175°; C5-C6-C7-O8 148°; C6-C7-N9-C10 177°; C7-N9-C10-C11 -150° | 0.041
4: C1-C2-O3-C4 179°; C2-O3-C4-C5 73°; C5-C6-C7-O8 151°; C6-C7-N9-C10 -176°; C7-N9-C10-C11 -161° | 0.065
5: C1-C2-O3-C4 73°; C2-O3-C4-C5 169°; C5-C6-C7-O8 147°; C6-C7-N9-C10 -176°; C7-N9-C10-C11 -167° | 0.080

**CCO[C@H]1C[C@@H](C(=O)N[C@@H]2C[C@@H](NO)C[C@H]2C)C1**

1: C1-C2-O3-C4 180°; C2-O3-C4-C5 72°; C5-C6-C7-O8 37°; C6-C7-N9-C10 -177°; C7-N9-C10-C11 -145° | 0.000
2: C1-C2-O3-C4 179°; C2-O3-C4-C5 73°; C5-C6-C7-O8 52°; C6-C7-N9-C10 179°; C7-N9-C10-C11 -75° | 0.034
3: C1-C2-O3-C4 -179°; C2-O3-C4-C5 -175°; C5-C6-C7-O8 65°; C6-C7-N9-C10 175°; C7-N9-C10-C11 -73° | 0.034
4: C1-C2-O3-C4 179°; C2-O3-C4-C5 73°; C5-C6-C7-O8 127°; C6-C7-N9-C10 180°; C7-N9-C10-C11 -142° | 0.046
5: C1-C2-O3-C4 74°; C2-O3-C4-C5 68°; C5-C6-C7-O8 52°; C6-C7-N9-C10 -179°; C7-N9-C10-C11 55° | 0.110